Computed reaction enthalpies from bond strengths (isolated molecules, 298.15 K, bond dissociation enthalpies in kcal/mol, from a machine-learned potential, ±0.6 kcal/mol)

COC(=O)C1CCCC1C(F)(F)F + C (methane) -> CC1CCCC1C(F)(F)F + COC=O (methyl formate); broken C-C in COC(=O)C1CCCC1C(F)(F)F 91.1, C-H in C (methane) 104.7; formed C-C in CC1CCCC1C(F)(F)F 86.5, C-H in COC=O (methyl formate) 99.4; ΔH 195.8 - 185.9 = 9.9 kcal/mol